# Calculated conformers of O=C(CBr)/N=C/c1cccs1 (gas phase, atoms numbered as in the SMILES, hydrogens last, from a machine-learned potential, ±0.4 kJ/mol)

conformer: shape | relative energy (kJ/mol)
1: O1-C2-C3-Br4 -119°; O1-C2-N5-C6 41°; N5-C6-C7-C8 180° | 0.00
2: O1-C2-C3-Br4 117°; O1-C2-N5-C6 -43°; N5-C6-C7-C8 1° | 6.16